Conformers, computed (gas phase, atoms numbered as in the SMILES, hydrogens last, from a machine-learned potential, ±0.4 kJ/mol)

COC(=O)c1ccc2cccc(C(=O)OC)c2c1

conformer: shape | ΔE (kJ/mol)
- 1: C1-O2-C3-O4 0°; O2-C3-C5-C6 180°; C11-C12-C13-O14 155°; C12-C13-O15-C16 177° | 0.0
- 2: C1-O2-C3-O4 0°; O2-C3-C5-C6 -2°; C11-C12-C13-O14 153°; C12-C13-O15-C16 177° | 2.9
- 3: C1-O2-C3-O4 0°; O2-C3-C5-C6 -180°; C11-C12-C13-O14 -27°; C12-C13-O15-C16 -178° | 4.1
- 4: C1-O2-C3-O4 0°; O2-C3-C5-C6 -1°; C11-C12-C13-O14 27°; C12-C13-O15-C16 179° | 4.3

CNCOC(=O)[C@@]1(N)[C@H](Cl)CS[C@H]1Cc1cccc(CN)n1

- 1: C1-N2-C3-O4 65°; N2-C3-O4-C5 -102°; C3-O4-C5-O6 0°; O4-C5-C7-N8 -156°; C5-C7-N8-H29 -48° | 0.0
- 2: C1-N2-C3-O4 57°; N2-C3-O4-C5 68°; C3-O4-C5-O6 5°; O4-C5-C7-N8 30°; C5-C7-N8-H29 -159° | 5.1
- 3: C1-N2-C3-O4 59°; N2-C3-O4-C5 72°; C3-O4-C5-O6 -1°; O4-C5-C7-N8 22°; C5-C7-N8-H29 162° | 11.7
- 4: C1-N2-C3-O4 -167°; N2-C3-O4-C5 178°; C3-O4-C5-O6 4°; O4-C5-C7-N8 -163°; C5-C7-N8-H29 -141°; hydrogen bond N8-H···O6 2.17 Å | 14.1
- 5: C1-N2-C3-O4 58°; N2-C3-O4-C5 71°; C3-O4-C5-O6 -1°; O4-C5-C7-N8 67°; C5-C7-N8-H29 -176° | 17.4

CNCOC(=O)[C@]1(N)[C@H](Cc2cccc(CN)n2)SC[C@@H]1Cl

- 1: C1-N2-C3-O4 -60°; N2-C3-O4-C5 -73°; C3-O4-C5-O6 0°; O4-C5-C7-N8 -172°; C5-C7-N8-H29 -50° | 0.0
- 2: C1-N2-C3-O4 64°; N2-C3-O4-C5 -177°; C3-O4-C5-O6 0°; O4-C5-C7-N8 -171°; C5-C7-N8-H29 -50° | 2.0
- 3: C1-N2-C3-O4 -62°; N2-C3-O4-C5 159°; C3-O4-C5-O6 4°; O4-C5-C7-N8 -173°; C5-C7-N8-H29 -38° | 5.2
- 4: C1-N2-C3-O4 -62°; N2-C3-O4-C5 174°; C3-O4-C5-O6 3°; O4-C5-C7-N8 -1°; C5-C7-N8-H29 -60° | 8.0
- 5: C1-N2-C3-O4 67°; N2-C3-O4-C5 -161°; C3-O4-C5-O6 0°; O4-C5-C7-N8 178°; C5-C7-N8-H29 32° | 12.4

CC(=O)[C@@H]1CC[C@@H]2CCCCC[C@@H]2NC1

conformer: shape; ΔE (kJ/mol)
- 1: C1-C2-C4-C5 -89°; 0.0
- 2: C1-C2-C4-C5 -63°; 2.4
- 3: C1-C2-C4-C5 79°; 5.2
- 4: C1-C2-C4-C5 173°; 5.4

CC(=O)[C@@H]1CC[C@@H]2CCCCC[C@H]2NC1

- 1: C1-C2-C4-C5 -173°; 0.0
- 2: C1-C2-C4-C5 -90°; 0.1
- 3: C1-C2-C4-C5 -69°; 2.0
- 4: C1-C2-C4-C5 84°; 5.6
- 5: C1-C2-C4-C5 46°; 5.9

CC(=O)[C@@H]1CC[C@H]2CCCCC[C@@H]2NC1

- 1: C1-C2-C4-C5 -162°; 0.0
- 2: C1-C2-C4-C5 157°; 2.5
- 3: C1-C2-C4-C5 -144°; 2.7
- 4: C1-C2-C4-C5 38°; 3.5
- 5: C1-C2-C4-C5 81°; 5.5